Effects of one substituent, calculated (gas phase, 298.15 K, machine-learned potential, ±0.02 eV)

**Bond dissociation enthalpy**

{"substituent": "carbamoyl", "molecule": "COOCCCC(N)=O", "product": "COOC[CH]CC(N)=O + [H]", "bond_dissociation_enthalpy_ev": 4.309}
{"substituent": "fluoro", "molecule": "COOCCCF", "product": "COOC[CH]CF + [H]", "bond_dissociation_enthalpy_ev": 4.398}
{"substituent": "ethynyl", "molecule": "C#CCCCOOC", "product": "C#CC[CH]COOC + [H]", "bond_dissociation_enthalpy_ev": 4.391}
{"substituent": "amino", "molecule": "COOCCCN", "product": "COOC[CH]CN + [H]", "bond_dissociation_enthalpy_ev": 4.323}
{"substituent": "H", "molecule": "CCCOOC", "product": "C[CH]COOC + [H]", "bond_dissociation_enthalpy_ev": 4.310}
{"substituent": "phenyl", "molecule": "COOCCCc1ccccc1", "product": "COOC[CH]Cc1ccccc1 + [H]", "bond_dissociation_enthalpy_ev": 4.331}
{"substituent": "chloro", "molecule": "COOCCCCl", "product": "COOC[CH]CCl + [H]", "bond_dissociation_enthalpy_ev": 4.310}
{"substituent": "cyano", "molecule": "COOCCCC#N", "product": "COOC[CH]CC#N + [H]", "bond_dissociation_enthalpy_ev": 4.402}

**Deprotonation enthalpy**

{"substituent": "isopropyl", "molecule": "CC(C)N1CC([N+](=O)[O-])CC1=O", "product": "CC(C)N1C[C-]([N+](=O)[O-])CC1=O", "deprotonation_enthalpy_ev": 14.933}
{"substituent": "cyano", "molecule": "N#CN1CC([N+](=O)[O-])CC1=O", "product": "N#CN1C[C-]([N+](=O)[O-])CC1=O", "deprotonation_enthalpy_ev": 14.389}
{"substituent": "ethyl", "molecule": "CCN1CC([N+](=O)[O-])CC1=O", "product": "CCN1C[C-]([N+](=O)[O-])CC1=O", "deprotonation_enthalpy_ev": 14.919}
{"substituent": "nitro", "molecule": "O=C1CC([N+](=O)[O-])CN1[N+](=O)[O-]", "product": "O=C1C[C-]([N+](=O)[O-])CN1[N+](=O)[O-]", "deprotonation_enthalpy_ev": 14.461}
{"substituent": "methoxycarbonyl", "molecule": "COC(=O)N1CC([N+](=O)[O-])CC1=O", "product": "COC(=O)N1C[C-]([N+](=O)[O-])CC1=O", "deprotonation_enthalpy_ev": 14.787}
{"substituent": "methyl", "molecule": "CN1CC([N+](=O)[O-])CC1=O", "product": "CN1C[C-]([N+](=O)[O-])CC1=O", "deprotonation_enthalpy_ev": 14.907}
{"substituent": "acetoxy", "molecule": "CC(=O)ON1CC([N+](=O)[O-])CC1=O", "product": "CC(=O)ON1C[C-]([N+](=O)[O-])CC1=O", "deprotonation_enthalpy_ev": 14.760}
{"substituent": "bromo", "molecule": "O=C1CC([N+](=O)[O-])CN1Br", "product": "O=C1C[C-]([N+](=O)[O-])CN1Br", "deprotonation_enthalpy_ev": 14.702}
{"substituent": "tert-butyl", "molecule": "CC(C)(C)N1CC([N+](=O)[O-])CC1=O", "product": "CC(C)(C)N1C[C-]([N+](=O)[O-])CC1=O", "deprotonation_enthalpy_ev": 14.957}
{"substituent": "fluoro", "molecule": "O=C1CC([N+](=O)[O-])CN1F", "product": "O=C1C[C-]([N+](=O)[O-])CN1F", "deprotonation_enthalpy_ev": 14.627}
{"substituent": "cyclopropyl", "molecule": "O=C1CC([N+](=O)[O-])CN1C1CC1", "product": "O=C1C[C-]([N+](=O)[O-])CN1C1CC1", "deprotonation_enthalpy_ev": 14.948}
{"substituent": "H", "molecule": "O=C1CC([N+](=O)[O-])CN1", "product": "O=C1C[C-]([N+](=O)[O-])CN1", "deprotonation_enthalpy_ev": 14.880}
{"substituent": "carbamoyl", "molecule": "NC(=O)N1CC([N+](=O)[O-])CC1=O", "product": "NC(=O)N1C[C-]([N+](=O)[O-])CC1=O", "deprotonation_enthalpy_ev": 14.765}
{"substituent": "mercapto", "molecule": "O=C1CC([N+](=O)[O-])CN1S", "product": "O=C1C[C-]([N+](=O)[O-])CN1S", "deprotonation_enthalpy_ev": 14.802}
{"substituent": "acetamido", "molecule": "CC(=O)NN1CC([N+](=O)[O-])CC1=O", "product": "CC(=O)NN1C[C-]([N+](=O)[O-])CC1=O", "deprotonation_enthalpy_ev": 14.729}
{"substituent": "carboxy", "molecule": "O=C(O)N1CC([N+](=O)[O-])CC1=O", "product": "O=C(O)N1C[C-]([N+](=O)[O-])CC1=O", "deprotonation_enthalpy_ev": 14.520}
{"substituent": "chloro", "molecule": "O=C1CC([N+](=O)[O-])CN1Cl", "product": "O=C1C[C-]([N+](=O)[O-])CN1Cl", "deprotonation_enthalpy_ev": 14.682}
{"substituent": "acetyl", "molecule": "CC(=O)N1CC([N+](=O)[O-])CC1=O", "product": "CC(=O)N1C[C-]([N+](=O)[O-])CC1=O", "deprotonation_enthalpy_ev": 14.767}
{"substituent": "methoxy", "molecule": "CON1CC([N+](=O)[O-])CC1=O", "product": "CON1C[C-]([N+](=O)[O-])CC1=O", "deprotonation_enthalpy_ev": 14.854}
{"substituent": "methylsulfonyl", "molecule": "CS(=O)(=O)N1CC([N+](=O)[O-])CC1=O", "product": "CS(=O)(=O)N1C[C-]([N+](=O)[O-])CC1=O", "deprotonation_enthalpy_ev": 14.638}
{"substituent": "hydroxy", "molecule": "O=C1CC([N+](=O)[O-])CN1O", "product": "O=C1C[C-]([N+](=O)[O-])CN1O", "deprotonation_enthalpy_ev": 14.741}
{"substituent": "methylthio", "molecule": "CSN1CC([N+](=O)[O-])CC1=O", "product": "CSN1C[C-]([N+](=O)[O-])CC1=O", "deprotonation_enthalpy_ev": 14.829}
{"substituent": "trifluoromethyl", "molecule": "O=C1CC([N+](=O)[O-])CN1C(F)(F)F", "product": "O=C1C[C-]([N+](=O)[O-])CN1C(F)(F)F", "deprotonation_enthalpy_ev": 14.594}
{"substituent": "dimethylamino", "molecule": "CN(C)N1CC([N+](=O)[O-])CC1=O", "product": "CN(C)N1C[C-]([N+](=O)[O-])CC1=O", "deprotonation_enthalpy_ev": 14.921}
{"substituent": "hydroxymethyl", "molecule": "O=C1CC([N+](=O)[O-])CN1CO", "product": "O=C1C[C-]([N+](=O)[O-])CN1CO", "deprotonation_enthalpy_ev": 14.824}
{"substituent": "benzyl", "molecule": "O=C1CC([N+](=O)[O-])CN1Cc1ccccc1", "product": "O=C1C[C-]([N+](=O)[O-])CN1Cc1ccccc1", "deprotonation_enthalpy_ev": 14.923}
{"substituent": "ethynyl", "molecule": "C#CN1CC([N+](=O)[O-])CC1=O", "product": "C#CN1C[C-]([N+](=O)[O-])CC1=O", "deprotonation_enthalpy_ev": 14.681}
{"substituent": "aminomethyl", "molecule": "NCN1CC([N+](=O)[O-])CC1=O", "product": "NCN1C[C-]([N+](=O)[O-])CC1=O", "deprotonation_enthalpy_ev": 14.847}
{"substituent": "vinyl", "molecule": "C=CN1CC([N+](=O)[O-])CC1=O", "product": "C=CN1C[C-]([N+](=O)[O-])CC1=O", "deprotonation_enthalpy_ev": 14.773}
{"substituent": "amino", "molecule": "NN1CC([N+](=O)[O-])CC1=O", "product": "NN1C[C-]([N+](=O)[O-])CC1=O", "deprotonation_enthalpy_ev": 14.900}
{"substituent": "phenyl", "molecule": "O=C1CC([N+](=O)[O-])CN1c1ccccc1", "product": "O=C1C[C-]([N+](=O)[O-])CN1c1ccccc1", "deprotonation_enthalpy_ev": 14.764}
{"substituent": "formyl", "molecule": "O=CN1CC([N+](=O)[O-])CC1=O", "product": "O=CN1C[C-]([N+](=O)[O-])CC1=O", "deprotonation_enthalpy_ev": 14.644}

**Proton affinity**

{"substituent": "acetamido", "molecule": "CC(=O)NC(F)NC(=O)c1ccccc1", "product": "CC(=O)NC(F)NC(=[OH+])c1ccccc1", "proton_affinity_ev": 9.552}
{"substituent": "fluoro", "molecule": "O=C(NC(F)F)c1ccccc1", "product": "[OH+]=C(NC(F)F)c1ccccc1", "proton_affinity_ev": 8.833}
{"substituent": "benzyl", "molecule": "O=C(NC(F)Cc1ccccc1)c1ccccc1", "product": "[OH+]=C(NC(F)Cc1ccccc1)c1ccccc1", "proton_affinity_ev": 9.342}
{"substituent": "methoxycarbonyl", "molecule": "COC(=O)C(F)NC(=O)c1ccccc1", "product": "COC(=O)C(F)NC(=[OH+])c1ccccc1", "proton_affinity_ev": 9.148}
{"substituent": "methylthio", "molecule": "CSC(F)NC(=O)c1ccccc1", "product": "CSC(F)NC(=[OH+])c1ccccc1", "proton_affinity_ev": 9.211}
{"substituent": "methoxy", "molecule": "COC(F)NC(=O)c1ccccc1", "product": "COC(F)NC(=[OH+])c1ccccc1", "proton_affinity_ev": 9.304}
{"substituent": "carboxy", "molecule": "O=C(NC(F)C(=O)O)c1ccccc1", "product": "O=C(O)C(F)NC(=[OH+])c1ccccc1", "proton_affinity_ev": 9.068}
{"substituent": "isopropyl", "molecule": "CC(C)C(F)NC(=O)c1ccccc1", "product": "CC(C)C(F)NC(=[OH+])c1ccccc1", "proton_affinity_ev": 9.262}
{"substituent": "tert-butyl", "molecule": "CC(C)(C)C(F)NC(=O)c1ccccc1", "product": "CC(C)(C)C(F)NC(=[OH+])c1ccccc1", "proton_affinity_ev": 9.290}
{"substituent": "cyclopropyl", "molecule": "O=C(NC(F)C1CC1)c1ccccc1", "product": "[OH+]=C(NC(F)C1CC1)c1ccccc1", "proton_affinity_ev": 9.309}
{"substituent": "cyano", "molecule": "N#CC(F)NC(=O)c1ccccc1", "product": "N#CC(F)NC(=[OH+])c1ccccc1", "proton_affinity_ev": 8.636}
{"substituent": "dimethylamino", "molecule": "CN(C)C(F)NC(=O)c1ccccc1", "product": "CN(C)C(F)NC(=[OH+])c1ccccc1", "proton_affinity_ev": 9.682}
{"substituent": "chloro", "molecule": "O=C(NC(F)Cl)c1ccccc1", "product": "[OH+]=C(NC(F)Cl)c1ccccc1", "proton_affinity_ev": 8.871}
{"substituent": "ethyl", "molecule": "CCC(F)NC(=O)c1ccccc1", "product": "CCC(F)NC(=[OH+])c1ccccc1", "proton_affinity_ev": 9.229}
{"substituent": "formyl", "molecule": "O=CC(F)NC(=O)c1ccccc1", "product": "O=CC(F)NC(=[OH+])c1ccccc1", "proton_affinity_ev": 9.031}
{"substituent": "amino", "molecule": "NC(F)NC(=O)c1ccccc1", "product": "NC(F)NC(=[OH+])c1ccccc1", "proton_affinity_ev": 9.254}
{"substituent": "acetoxy", "molecule": "CC(=O)OC(F)NC(=O)c1ccccc1", "product": "CC(=O)OC(F)NC(=[OH+])c1ccccc1", "proton_affinity_ev": 9.332}
{"substituent": "bromo", "molecule": "O=C(NC(F)Br)c1ccccc1", "product": "[OH+]=C(NC(F)Br)c1ccccc1", "proton_affinity_ev": 8.875}
{"substituent": "aminomethyl", "molecule": "NCC(F)NC(=O)c1ccccc1", "product": "NCC(F)NC(=[OH+])c1ccccc1", "proton_affinity_ev": 9.394}
{"substituent": "ethynyl", "molecule": "C#CC(F)NC(=O)c1ccccc1", "product": "C#CC(F)NC(=[OH+])c1ccccc1", "proton_affinity_ev": 9.055}
{"substituent": "carbamoyl", "molecule": "NC(=O)C(F)NC(=O)c1ccccc1", "product": "NC(=O)C(F)NC(=[OH+])c1ccccc1", "proton_affinity_ev": 9.197}
{"substituent": "nitro", "molecule": "O=C(NC(F)[N+](=O)[O-])c1ccccc1", "product": "O=[N+]([O-])C(F)NC(=[OH+])c1ccccc1", "proton_affinity_ev": 8.717}
{"substituent": "hydroxy", "molecule": "O=C(NC(O)F)c1ccccc1", "product": "OC(F)NC(=[OH+])c1ccccc1", "proton_affinity_ev": 9.095}
{"substituent": "methyl", "molecule": "CC(F)NC(=O)c1ccccc1", "product": "CC(F)NC(=[OH+])c1ccccc1", "proton_affinity_ev": 9.195}
{"substituent": "phenyl", "molecule": "O=C(NC(F)c1ccccc1)c1ccccc1", "product": "[OH+]=C(NC(F)c1ccccc1)c1ccccc1", "proton_affinity_ev": 9.263}
{"substituent": "acetyl", "molecule": "CC(=O)C(F)NC(=O)c1ccccc1", "product": "CC(=O)C(F)NC(=[OH+])c1ccccc1", "proton_affinity_ev": 9.214}
{"substituent": "trifluoromethyl", "molecule": "O=C(NC(F)C(F)(F)F)c1ccccc1", "product": "[OH+]=C(NC(F)C(F)(F)F)c1ccccc1", "proton_affinity_ev": 8.724}
{"substituent": "H", "molecule": "O=C(NCF)c1ccccc1", "product": "[OH+]=C(NCF)c1ccccc1", "proton_affinity_ev": 9.066}
{"substituent": "methylsulfonyl", "molecule": "CS(=O)(=O)C(F)NC(=O)c1ccccc1", "product": "CS(=O)(=O)C(F)NC(=[OH+])c1ccccc1", "proton_affinity_ev": 8.946}
{"substituent": "vinyl", "molecule": "C=CC(F)NC(=O)c1ccccc1", "product": "C=CC(F)NC(=[OH+])c1ccccc1", "proton_affinity_ev": 9.172}
{"substituent": "mercapto", "molecule": "O=C(NC(F)S)c1ccccc1", "product": "[OH+]=C(NC(F)S)c1ccccc1", "proton_affinity_ev": 8.990}
{"substituent": "hydroxymethyl", "molecule": "O=C(NC(F)CO)c1ccccc1", "product": "OCC(F)NC(=[OH+])c1ccccc1", "proton_affinity_ev": 9.370}